Enthalpies of homolysis of CS(=O)CC(N)C1CC1, computed (gas phase, 298.15 K, machine-learned potential, ±2 kJ/mol):

| bond | radicals formed | enthalpy of homolysis (kJ/mol) |
| --- | --- | --- |
| C-H | CS(=O)CC(N)C1[CH]C1 + [H] | 455.8 |
| C-H | CS(=O)CC(N)[C]1CC1 + [H] | 451.8 |
| N-H | CS(=O)CC([NH])C1CC1 + [H] | 424.8 |
| C-H | [CH2]S(=O)CC(N)C1CC1 + [H] | 422.8 |
| C-H | CS(=O)[CH]C(N)C1CC1 + [H] | 416.5 |
| C-C | CS(=O)C[CH]N + [CH]1CC1 | 372.0 |
| C-H | CS(=O)C[C](N)C1CC1 + [H] | 366.8 |
| C-C | [CH2]S(C)=O + N[CH]C1CC1 | 352.3 |
| C-N | CS(=O)C[CH]C1CC1 + [NH2] | 350.5 |
| C-S | C[S]=O + [CH2]C(N)C1CC1 | 235.7 |
| C-S | [CH3] + NC(C[S]=O)C1CC1 | 229.8 |